Enthalpies of isomers, calculated (isolated molecules, 298.15 K, ±1.2 kJ/mol)

C12H17N7O2S

| isomer | enthalpy above the lowest of these (kJ/mol) |
| --- | --- |
| O=S(=O)(c1c[nH]nn1)[C@@H]1CC[C@H](CNc2cnncn2)CC1 | 0 |
| O=S(=O)(c1c[nH]nn1)[C@@H]1CC[C@@H](CNc2cnncn2)CC1 | 3 |

C7H8O3

| isomer | enthalpy above the lowest of these (kJ/mol) |
| --- | --- |
| O/C=C(\O)Cc1ccco1 | 0 |
| O/C=C(/O)Cc1ccco1 | 19 |

C12H18OSi

| isomer | enthalpy above the lowest of these (kJ/mol) |
| --- | --- |
| C/C(=C\Oc1ccccc1)[Si](C)(C)C | 0 |
| C/C(=C/Oc1ccccc1)[Si](C)(C)C | 2 |

C19H29NO4

| isomer | enthalpy above the lowest of these (kJ/mol) |
| --- | --- |
| COC(=O)[C@H]1C[C@H](C(=O)N2CCOC2)C[C@@H]2C[C@@H]3CCCC[C@@H]3[C@H]21 | 0 |
| COC(=O)[C@H]1C[C@H](C(=O)N2CCOC2)C[C@@H]2C[C@@H]3CCCC[C@@H]3[C@@H]21 | 6 |
| COC(=O)[C@H]1C[C@H](C(=O)N2CCOC2)C[C@H]2C[C@H]3CCCC[C@H]3[C@H]21 | 9 |
| COC(=O)[C@H]1C[C@H](C(=O)N2CCOC2)C[C@H]2C[C@H]3CCCC[C@@H]3[C@@H]21 | 22 |

C3H7ClO2S

| isomer | enthalpy above the lowest of these (kJ/mol) |
| --- | --- |
| CO[C@](O)(Cl)CS | 0 |
| C[C@H](Cl)S(C)(=O)=O | 11 |
| CS(=O)(=O)CCCl | 12 |
| CO[C@](O)(S)CCl | 19 |
| C[S@](=O)[C@@H](O)CCl | 57 |
| SCOCOCCl | 65 |
| C[S@](=O)[C@H](Cl)CO | 69 |
| C[S@](=O)COCCl | 112 |

C10H12OS

| isomer | enthalpy above the lowest of these (kJ/mol) |
| --- | --- |
| CC#C\C=C/C=C/C=C/[S@](C)=O | 0 |
| CC#C/C=C/C=C\C=C\[S@](C)=O | 7 |
| CC#C\C=C/C=C/C=C\[S@](C)=O | 11 |
| CC#C/C=C/C=C\C=C/[S@](C)=O | 19 |